# Acidities (computed, isolated molecules, 298.15 K, machine-learned potential, ±2 kJ/mol)

## O=C1C=CCC(c2ccc(C(F)(F)F)cc2)C1

{"ion_formed": "O=C1C=CCC(c2ccc(C(F)(F)F)cc2)[CH-]1", "atom": "C", "deprotonation_enthalpy_kj_per_mol": 1499}

## O=CN1CCC(CO)CC1=O

{"ion_formed": "O=CN1CCC(CO)[CH-]C1=O", "atom": "C", "deprotonation_enthalpy_kj_per_mol": 1475}
{"ion_formed": "O=CN1CCC(C[O-])CC1=O", "atom": "O", "deprotonation_enthalpy_kj_per_mol": 1502}

## O=C(O)CC(=O)C=CCS

{"ion_formed": "O=C(O)[CH-]C(=O)C=CCS", "atom": "C", "deprotonation_enthalpy_kj_per_mol": 1355}
{"ion_formed": "O=C(O)CC(=O)C=CC[S-]", "atom": "S", "deprotonation_enthalpy_kj_per_mol": 1384}
{"ion_formed": "O=C([O-])CC(=O)C=CCS", "atom": "O", "deprotonation_enthalpy_kj_per_mol": 1397}